Bonds broken and formed (calculated, gas phase, 298.15 K, bond dissociation enthalpies in kcal/mol, ±0.5 kcal/mol):

CC(=O)CC(=O)C1CO1 + hydrogen peroxide (OO) → carboxyoxirane (O=C(O)C1CO1) + CC(=O)CO; broken C-C in CC(=O)CC(=O)C1CO1 80.2, O-O in hydrogen peroxide (OO) 50.1; formed C-O in carboxyoxirane (O=C(O)C1CO1) 109.1, C-O in CC(=O)CO 90.4; ΔH 130.3 - 199.5 = -69.2 kcal/mol

C=CCCC(=O)C=CS(C)=O + ammonia (N) → C=CN + CCC(=O)C=CS(C)=O; broken C-C in C=CCCC(=O)C=CS(C)=O 100.2, N-H in ammonia (N) 107.2; formed C-N in C=CN 102.1, C-H in CCC(=O)C=CS(C)=O 101.7; ΔH 207.4 - 203.8 = 3.6 kcal/mol

OCc1ccc2c(-c3ccccc3)c[nH]c2c1 + ammonia (N) → NCc1ccc2c(-c3ccccc3)c[nH]c2c1 + water (O); broken C-O in OCc1ccc2c(-c3ccccc3)c[nH]c2c1 80.6, N-H in ammonia (N) 107.2; formed C-N in NCc1ccc2c(-c3ccccc3)c[nH]c2c1 72.5, O-H in water (O) 118.6; ΔH 187.8 - 191.1 = -3.3 kcal/mol